**Conformers, computed (gas phase, atoms numbered as in the SMILES, hydrogens last, from a machine-learned potential, ±0.1 kcal/mol)**

C=CO[C@@H](/C=C\C(=C)C)S(C)(=O)=O:

{"conformer": "1", "shape": "C1-C2-O3-C4 -3°; C2-O3-C4-C5 80°; O3-C4-C5-C6 -146°; C5-C6-C7-C8 179°; O3-C4-S10-C11 52°", "energy_above_the_lowest_kcal_per_mol": 0.00}
{"conformer": "2", "shape": "C1-C2-O3-C4 -175°; C2-O3-C4-C5 156°; O3-C4-C5-C6 -150°; C5-C6-C7-C8 -177°; O3-C4-S10-C11 -60°", "energy_above_the_lowest_kcal_per_mol": 0.29}
{"conformer": "3", "shape": "C1-C2-O3-C4 -5°; C2-O3-C4-C5 81°; O3-C4-C5-C6 -150°; C5-C6-C7-C8 -179°; O3-C4-S10-C11 -60°", "energy_above_the_lowest_kcal_per_mol": 0.32}
{"conformer": "4", "shape": "C1-C2-O3-C4 -179°; C2-O3-C4-C5 155°; O3-C4-C5-C6 -120°; C5-C6-C7-C8 56°; O3-C4-S10-C11 -54°", "energy_above_the_lowest_kcal_per_mol": 1.54}
{"conformer": "5", "shape": "C1-C2-O3-C4 4°; C2-O3-C4-C5 135°; O3-C4-C5-C6 -141°; C5-C6-C7-C8 66°; O3-C4-S10-C11 53°", "energy_above_the_lowest_kcal_per_mol": 1.66}

C=CO[C@@H](/C=C/C(=C)C)[S@@](C)=O:

{"conformer": "1", "shape": "C1-C2-O3-C4 -9°; C2-O3-C4-C5 86°; O3-C4-C5-C6 2°; C5-C6-C7-C8 179°; O3-C4-S10-C11 68°", "energy_above_the_lowest_kcal_per_mol": 0.00}
{"conformer": "2", "shape": "C1-C2-O3-C4 -12°; C2-O3-C4-C5 87°; O3-C4-C5-C6 5°; C5-C6-C7-C8 180°; O3-C4-S10-C11 -49°", "energy_above_the_lowest_kcal_per_mol": 0.52}
{"conformer": "3", "shape": "C1-C2-O3-C4 174°; C2-O3-C4-C5 84°; O3-C4-C5-C6 1°; C5-C6-C7-C8 178°; O3-C4-S10-C11 68°", "energy_above_the_lowest_kcal_per_mol": 1.05}
{"conformer": "4", "shape": "C1-C2-O3-C4 -6°; C2-O3-C4-C5 80°; O3-C4-C5-C6 -160°; C5-C6-C7-C8 180°; O3-C4-S10-C11 -56°", "energy_above_the_lowest_kcal_per_mol": 1.15}
{"conformer": "5", "shape": "C1-C2-O3-C4 -174°; C2-O3-C4-C5 -64°; O3-C4-C5-C6 -11°; C5-C6-C7-C8 179°; O3-C4-S10-C11 59°", "energy_above_the_lowest_kcal_per_mol": 1.32}

C=CO[C@@H](/C=C/C(=C)C)[S@](C)=O:

{"conformer": "1", "shape": "C1-C2-O3-C4 -10°; C2-O3-C4-C5 87°; O3-C4-C5-C6 0°; C5-C6-C7-C8 179°; O3-C4-S10-C11 -63°", "energy_above_the_lowest_kcal_per_mol": 0.00}
{"conformer": "2", "shape": "C1-C2-O3-C4 168°; C2-O3-C4-C5 162°; O3-C4-C5-C6 -2°; C5-C6-C7-C8 179°; O3-C4-S10-C11 -64°", "energy_above_the_lowest_kcal_per_mol": 0.54}
{"conformer": "3", "shape": "C1-C2-O3-C4 4°; C2-O3-C4-C5 157°; O3-C4-C5-C6 -161°; C5-C6-C7-C8 179°; O3-C4-S10-C11 -72°", "energy_above_the_lowest_kcal_per_mol": 0.68}
{"conformer": "4", "shape": "C1-C2-O3-C4 -175°; C2-O3-C4-C5 85°; O3-C4-C5-C6 2°; C5-C6-C7-C8 180°; O3-C4-S10-C11 -63°", "energy_above_the_lowest_kcal_per_mol": 1.09}

C=CO[C@@H](/C=C\C(=C)C)[S@@](C)=O:

{"conformer": "1", "shape": "C1-C2-O3-C4 -176°; C2-O3-C4-C5 162°; O3-C4-C5-C6 -160°; C5-C6-C7-C8 -175°; O3-C4-S10-C11 -52°", "energy_above_the_lowest_kcal_per_mol": 0.00}
{"conformer": "2", "shape": "C1-C2-O3-C4 -7°; C2-O3-C4-C5 82°; O3-C4-C5-C6 -161°; C5-C6-C7-C8 -176°; O3-C4-S10-C11 -54°", "energy_above_the_lowest_kcal_per_mol": 0.62}
{"conformer": "3", "shape": "C1-C2-O3-C4 -2°; C2-O3-C4-C5 77°; O3-C4-C5-C6 -158°; C5-C6-C7-C8 65°; O3-C4-S10-C11 69°", "energy_above_the_lowest_kcal_per_mol": 0.82}
{"conformer": "4", "shape": "C1-C2-O3-C4 2°; C2-O3-C4-C5 161°; O3-C4-C5-C6 -107°; C5-C6-C7-C8 45°; O3-C4-S10-C11 168°", "energy_above_the_lowest_kcal_per_mol": 1.04}
{"conformer": "5", "shape": "C1-C2-O3-C4 3°; C2-O3-C4-C5 162°; O3-C4-C5-C6 -128°; C5-C6-C7-C8 -176°; O3-C4-S10-C11 169°", "energy_above_the_lowest_kcal_per_mol": 1.57}

C=CO[C@@H](/C=C\C(=C)C)[S@](C)=O:

{"conformer": "1", "shape": "C1-C2-O3-C4 -4°; C2-O3-C4-C5 80°; O3-C4-C5-C6 -155°; C5-C6-C7-C8 -179°; O3-C4-S10-C11 -69°", "energy_above_the_lowest_kcal_per_mol": 0.00}
{"conformer": "2", "shape": "C1-C2-O3-C4 171°; C2-O3-C4-C5 162°; O3-C4-C5-C6 -153°; C5-C6-C7-C8 -178°; O3-C4-S10-C11 -70°", "energy_above_the_lowest_kcal_per_mol": 0.96}
{"conformer": "3", "shape": "C1-C2-O3-C4 172°; C2-O3-C4-C5 -51°; O3-C4-C5-C6 -93°; C5-C6-C7-C8 43°; O3-C4-S10-C11 42°", "energy_above_the_lowest_kcal_per_mol": 2.33}
{"conformer": "4", "shape": "C1-C2-O3-C4 -172°; C2-O3-C4-C5 160°; O3-C4-C5-C6 -131°; C5-C6-C7-C8 -174°; O3-C4-S10-C11 175°", "energy_above_the_lowest_kcal_per_mol": 2.55}
{"conformer": "5", "shape": "C1-C2-O3-C4 20°; C2-O3-C4-C5 143°; O3-C4-C5-C6 -120°; C5-C6-C7-C8 51°; O3-C4-S10-C11 -179°", "energy_above_the_lowest_kcal_per_mol": 3.21}

C=CO[C@@H](/C=C\C(=C)C)c1ccc(OC)cc1:

{"conformer": "1", "shape": "C1-C2-O3-C4 3°; C2-O3-C4-C5 163°; O3-C4-C5-C6 -99°; C5-C6-C7-C8 43°; O3-C4-C10-C11 154°", "energy_above_the_lowest_kcal_per_mol": 0.00}
{"conformer": "2", "shape": "C1-C2-O3-C4 3°; C2-O3-C4-C5 164°; O3-C4-C5-C6 -101°; C5-C6-C7-C8 45°; O3-C4-C10-C11 154°", "energy_above_the_lowest_kcal_per_mol": 0.04}
{"conformer": "3", "shape": "C1-C2-O3-C4 5°; C2-O3-C4-C5 163°; O3-C4-C5-C6 -123°; C5-C6-C7-C8 -177°; O3-C4-C10-C11 162°", "energy_above_the_lowest_kcal_per_mol": 0.67}
{"conformer": "4", "shape": "C1-C2-O3-C4 -1°; C2-O3-C4-C5 72°; O3-C4-C5-C6 -161°; C5-C6-C7-C8 64°; O3-C4-C10-C11 -46°", "energy_above_the_lowest_kcal_per_mol": 1.55}
{"conformer": "5", "shape": "C1-C2-O3-C4 172°; C2-O3-C4-C5 173°; O3-C4-C5-C6 -122°; C5-C6-C7-C8 -177°; O3-C4-C10-C11 -28°", "energy_above_the_lowest_kcal_per_mol": 2.01}